Molecules relaxed and distorted: computed positions (Å); atoms in the order of the SMILES, hydrogens last

## O=[N+]([O-])c1ccc([C@H]2CC[C@H]([N+](=O)[O-])CC2)cc1

0.499 eV higher:
atom x y z
O1 3.588 -4.032 2.553
N2 3.661 -2.832 2.711
O3 4.551 -2.262 3.395
C4 2.692 -1.939 2.027
C5 1.703 -2.550 1.224
C6 0.820 -1.734 0.595
C7 0.918 -0.359 0.698
C8 -0.041 0.578 -0.034
C9 0.028 0.394 -1.532
C10 -0.944 1.365 -2.228
C11 -2.331 1.122 -1.741
N12 -3.319 2.060 -2.443
O13 -4.171 1.570 -3.180
O14 -3.137 3.277 -2.270
C15 -2.451 1.289 -0.245
C16 -1.479 0.301 0.468
C17 1.905 0.225 1.512
C18 2.802 -0.537 2.162
H19 1.729 -3.584 1.153
H20 0.084 -2.177 -0.067
H21 0.213 1.619 0.264
H22 -0.185 -0.606 -1.847
H23 1.050 0.646 -1.839
H24 -0.663 2.410 -2.049
H25 -0.851 1.237 -3.319
H26 -2.709 0.123 -2.132
H27 -3.487 1.053 0.023
H28 -2.273 2.317 -0.012
H29 -1.575 0.412 1.517
H30 -1.786 -0.689 0.191
H31 1.992 1.317 1.597
H32 3.597 -0.145 2.804

Relaxed:
atom x y z
O1 3.577 -4.009 2.576
N2 3.685 -2.801 2.726
O3 4.533 -2.256 3.418
C4 2.727 -1.940 2.024
C5 1.752 -2.527 1.232
C6 0.850 -1.707 0.572
C7 0.915 -0.315 0.698
C8 -0.065 0.576 -0.018
C9 0.039 0.435 -1.540
C10 -0.930 1.377 -2.248
C11 -2.348 1.106 -1.775
N12 -3.289 2.059 -2.456
O13 -4.157 1.581 -3.172
O14 -3.122 3.251 -2.251
C15 -2.479 1.261 -0.269
C16 -1.507 0.321 0.433
C17 1.911 0.237 1.505
C18 2.825 -0.567 2.174
H19 1.713 -3.601 1.144
H20 0.088 -2.159 -0.048
H21 0.184 1.611 0.236
H22 -0.178 -0.598 -1.823
H23 1.060 0.643 -1.863
H24 -0.681 2.415 -2.022
H25 -0.867 1.248 -3.330
H26 -2.685 0.122 -2.096
H27 -3.504 1.053 0.039
H28 -2.257 2.297 -0.008
H29 -1.585 0.446 1.513
H30 -1.774 -0.717 0.215
H31 1.971 1.311 1.611
H32 3.597 -0.151 2.800

## NC[SiH2]OCc1ccc(F)cc1

7.567 eV higher:
atom x y z
N1 0.316 2.141 -0.754
C2 1.243 1.935 0.486
Si3 2.473 0.688 -0.077
O4 2.143 -0.703 -0.661
C5 1.308 -1.458 -0.015
C6 -0.281 -1.290 0.074
C7 -1.035 -1.187 -1.083
C8 -2.080 -0.768 -1.172
C9 -2.877 -0.573 -0.092
F10 -4.194 -0.448 -0.066
C11 -2.188 -0.628 1.196
C12 -0.726 -1.136 1.256
H13 -0.519 2.846 -0.366
H14 -0.203 1.422 -1.047
H15 1.711 2.838 0.653
H16 0.862 1.473 1.188
H17 3.402 1.489 -1.171
H18 3.485 0.499 1.074
H19 1.654 -1.511 1.002
H20 1.567 -2.368 -0.508
H21 -0.353 -1.250 -1.984
H22 -2.704 -0.815 -2.093
H23 -2.818 -0.609 1.966
H24 -0.235 -1.166 2.112

Relaxed:
atom x y z
N1 0.295 2.233 -0.664
C2 1.243 1.948 0.418
Si3 2.604 0.805 -0.161
O4 2.034 -0.610 -0.777
C5 1.312 -1.538 0.016
C6 -0.161 -1.227 0.023
C7 -0.850 -1.129 -1.188
C8 -2.201 -0.813 -1.214
C9 -2.853 -0.603 -0.010
F10 -4.160 -0.295 -0.028
C11 -2.207 -0.698 1.207
C12 -0.850 -1.011 1.211
H13 -0.409 2.890 -0.358
H14 -0.195 1.388 -0.928
H15 1.738 2.881 0.704
H16 0.780 1.555 1.333
H17 3.386 1.415 -1.245
H18 3.462 0.511 1.014
H19 1.691 -1.554 1.044
H20 1.488 -2.524 -0.415
H21 -0.315 -1.284 -2.114
H22 -2.748 -0.728 -2.142
H23 -2.756 -0.525 2.121
H24 -0.324 -1.081 2.155

## O=C(/C=C\[C@@H](O)S)Cc1ccccc1

4.796 eV higher:
atom x y z
O1 -0.103 1.631 -1.683
C2 -0.487 1.365 -0.540
C3 -1.532 0.462 -0.105
C4 -2.403 0.010 -1.136
C5 -2.376 -0.063 -2.531
O6 -2.320 1.132 -3.140
S7 -1.248 -1.388 -3.010
C8 0.313 1.690 0.588
C9 1.177 0.565 1.243
C10 1.923 -0.203 0.438
C11 2.635 -1.243 0.861
C12 2.431 -1.853 2.241
C13 1.455 -1.028 3.167
C14 0.858 0.015 2.505
H15 -1.782 0.136 0.918
H16 -3.124 -0.684 -0.738
H17 -3.576 -0.261 -2.883
H18 -1.437 1.504 -2.766
H19 -1.854 -1.383 -4.396
H20 0.978 2.638 0.292
H21 -0.134 2.283 1.364
H22 2.344 0.120 -0.481
H23 3.274 -1.741 0.161
H24 2.910 -2.736 2.539
H25 1.368 -1.444 4.009
H26 0.210 0.638 3.105

Relaxed:
atom x y z
O1 -0.110 1.743 -1.630
C2 -0.418 1.364 -0.512
C3 -1.566 0.479 -0.211
C4 -2.414 -0.111 -1.069
C5 -2.468 -0.049 -2.571
O6 -2.222 1.180 -3.157
S7 -1.333 -1.398 -3.118
C8 0.427 1.748 0.684
C9 1.129 0.527 1.230
C10 2.029 -0.170 0.421
C11 2.670 -1.305 0.897
C12 2.417 -1.760 2.188
C13 1.521 -1.074 2.998
C14 0.878 0.064 2.518
H15 -1.699 0.260 0.841
H16 -3.157 -0.769 -0.635
H17 -3.465 -0.346 -2.885
H18 -1.365 1.493 -2.817
H19 -1.785 -1.429 -4.378
H20 1.141 2.500 0.355
H21 -0.213 2.179 1.455
H22 2.220 0.179 -0.586
H23 3.364 -1.836 0.262
H24 2.915 -2.645 2.558
H25 1.321 -1.421 4.002
H26 0.183 0.598 3.152

## F[C@@H](Cl)CC[SiH3]

Relaxed:
atom x y z
F1 1.544 -1.976 -1.795
C2 1.127 -0.701 -1.532
Cl3 0.239 -0.110 -2.954
C4 0.266 -0.694 -0.295
C5 -0.144 0.710 0.141
Si6 -1.126 0.712 1.735
H7 2.008 -0.072 -1.439
H8 -0.607 -1.318 -0.488
H9 0.853 -1.184 0.486
H10 0.744 1.334 0.282
H11 -0.737 1.184 -0.642
H12 -1.506 2.089 2.103
H13 -0.314 0.129 2.822
H14 -2.347 -0.102 1.572

2.747 eV higher:
atom x y z
F1 1.688 -1.994 -1.875
C2 1.231 -0.741 -1.418
Cl3 0.273 -0.177 -2.917
C4 0.183 -0.586 -0.317
C5 -0.165 0.659 0.113
Si6 -1.126 0.524 1.855
H7 1.983 -0.079 -1.438
H8 -0.644 -1.430 -0.500
H9 0.981 -1.274 0.594
H10 0.699 1.257 0.278
H11 -0.906 1.164 -0.648
H12 -1.411 2.023 1.986
H13 -0.163 0.115 2.785
H14 -2.310 -0.126 1.657

## C=C/C=C\C(=O)[N+](=O)[O-]

Relaxed:
atom x y z
C1 -0.511 -1.708 -2.320
C2 -0.441 -1.109 -1.122
C3 0.347 0.093 -0.950
C4 0.521 0.820 0.175
C5 -0.099 0.474 1.445
O6 -0.818 -0.421 1.750
N7 0.266 1.478 2.601
O8 0.990 2.423 2.322
O9 -0.207 1.228 3.687
H10 -1.093 -2.605 -2.466
H11 0.016 -1.308 -3.176
H12 -0.969 -1.511 -0.271
H13 0.859 0.445 -1.838
H14 1.139 1.700 0.166

0.203 eV higher:
atom x y z
C1 -0.493 -1.693 -2.302
C2 -0.432 -1.122 -1.093
C3 0.354 0.089 -0.985
C4 0.508 0.836 0.148
C5 -0.057 0.466 1.449
O6 -0.829 -0.430 1.731
N7 0.275 1.451 2.614
O8 0.987 2.435 2.341
O9 -0.172 1.216 3.703
H10 -1.115 -2.596 -2.511
H11 0.018 -1.339 -3.166
H12 -0.969 -1.517 -0.238
H13 0.858 0.432 -1.825
H14 1.152 1.694 0.174

## CN(CC#N)C(=O)C[S@@](C)=O

5.417 eV higher:
atom x y z
C1 -0.660 -1.042 -2.270
N2 -0.295 -0.812 -0.732
C3 -0.969 -1.566 0.209
C4 -0.183 -2.819 0.474
N5 0.531 -3.708 0.584
C6 0.754 0.318 -0.481
O7 1.257 0.818 -1.358
C8 1.131 0.309 0.960
S9 0.093 1.590 1.942
C10 0.268 2.820 0.676
O11 -1.117 0.855 2.101
H12 -0.431 -1.869 -2.395
H13 -0.014 -0.357 -2.838
H14 -1.581 -0.818 -2.283
H15 -1.170 -1.125 1.093
H16 -2.018 -1.839 -0.074
H17 1.129 -0.566 1.418
H18 2.256 0.713 0.846
H19 -0.291 3.646 1.217
H20 1.283 3.147 0.576
H21 -0.165 2.551 -0.044

Relaxed:
atom x y z
C1 -0.648 -0.971 -2.141
N2 -0.289 -0.700 -0.759
C3 -0.900 -1.548 0.243
C4 -0.149 -2.801 0.440
N5 0.479 -3.761 0.589
C6 0.745 0.148 -0.494
O7 1.282 0.820 -1.360
C8 1.210 0.277 0.941
S9 0.237 1.445 1.944
C10 0.227 2.815 0.791
O11 -1.154 0.926 2.005
H12 -0.366 -1.988 -2.413
H13 -0.121 -0.268 -2.776
H14 -1.723 -0.851 -2.270
H15 -1.004 -1.015 1.185
H16 -1.907 -1.795 -0.088
H17 1.204 -0.655 1.504
H18 2.224 0.671 0.916
H19 -0.305 3.619 1.292
H20 1.250 3.110 0.570
H21 -0.290 2.521 -0.119

## C#C/C=C\C(=O)CC#CC

4.161 eV higher:
atom x y z
C1 -1.671 -0.829 1.859
C2 -1.113 -1.454 1.027
C3 -0.260 -2.345 0.195
C4 0.010 -2.066 -1.066
C5 -0.386 -0.818 -1.825
O6 -0.098 -0.706 -3.002
C7 -0.942 0.436 -1.140
C8 0.040 1.116 -0.427
C9 0.900 1.668 0.342
C10 1.971 2.302 1.137
H11 -2.379 -0.388 2.477
H12 0.063 -3.176 0.685
H13 0.625 -2.612 -1.507
H14 -1.826 0.209 -0.729
H15 -1.256 1.139 -2.138
H16 2.650 2.375 0.683
H17 2.015 1.827 2.078
H18 1.640 3.423 1.267

Relaxed:
atom x y z
C1 -1.748 -0.876 1.928
C2 -1.082 -1.463 1.109
C3 -0.290 -2.236 0.216
C4 0.046 -1.950 -1.054
C5 -0.336 -0.785 -1.886
O6 -0.154 -0.845 -3.086
C7 -0.930 0.468 -1.262
C8 0.038 1.136 -0.397
C9 0.869 1.666 0.296
C10 1.868 2.310 1.145
H11 -2.329 -0.332 2.632
H12 0.065 -3.174 0.624
H13 0.636 -2.676 -1.598
H14 -1.819 0.204 -0.687
H15 -1.224 1.114 -2.087
H16 2.853 2.259 0.685
H17 1.919 1.823 2.117
H18 1.620 3.358 1.302